## Vibrations of COc1cccc(C(=O)NCN)c1, C9H12N2O2, computed (gas phase, harmonic)

Harmonic vibrations (cm^-1): 38, 61, 94, 100, 142, 166, 215, 234, 272, 284, 338, 380, 414, 445, 459, 477, 515, 563, 595, 673, 697, 760, 783, 815, 856, 895, 902, 912, 973, 990, 1012, 1034, 1081, 1106, 1136, 1148, 1182, 1183, 1214, 1241, 1282, 1311, 1326, 1362, 1406, 1417, 1462, 1486, 1490, 1507, 1517, 1526, 1549, 1638, 1651, 1668, 1721, 3028, 3086, 3098, 3142, 3162, 3186, 3199, 3212, 3228, 3511, 3600, 3657
Zero-point energy: 543 kJ/mol
Entropy at 298.15 K (vibrations below 60 cm^-1 counted as 60): 465.1 J/(mol K)
Rotational constants (GHz): 1.590, 0.419, 0.344